# Calculated deprotonation enthalpy by substituent (gas phase, 298.15 K, from a machine-learned potential, ±0.02 eV)

{"substituent": "tert-butyl", "molecule": "CN(C)COC(=O)C(O)C(C)(C)C", "product": "CN(C)COC(=O)C([O-])C(C)(C)C", "deprotonation_enthalpy_ev": 15.875}
{"substituent": "hydroxy", "molecule": "CN(C)COC(=O)C(O)O", "product": "CN(C)COC(=O)C([O-])O", "deprotonation_enthalpy_ev": 15.373}
{"substituent": "benzyl", "molecule": "CN(C)COC(=O)C(O)Cc1ccccc1", "product": "CN(C)COC(=O)C([O-])Cc1ccccc1", "deprotonation_enthalpy_ev": 15.683}
{"substituent": "methoxycarbonyl", "molecule": "COC(=O)C(O)C(=O)OCN(C)C", "product": "COC(=O)C([O-])C(=O)OCN(C)C", "deprotonation_enthalpy_ev": 15.649}
{"substituent": "methoxy", "molecule": "COC(O)C(=O)OCN(C)C", "product": "COC([O-])C(=O)OCN(C)C", "deprotonation_enthalpy_ev": 15.477}
{"substituent": "formyl", "molecule": "CN(C)COC(=O)C(O)C=O", "product": "CN(C)COC(=O)C([O-])C=O", "deprotonation_enthalpy_ev": 15.483}
{"substituent": "carbamoyl", "molecule": "CN(C)COC(=O)C(O)C(N)=O", "product": "CN(C)COC(=O)C([O-])C(N)=O", "deprotonation_enthalpy_ev": 15.348}
{"substituent": "cyano", "molecule": "CN(C)COC(=O)C(O)C#N", "product": "CN(C)COC(=O)C([O-])C#N", "deprotonation_enthalpy_ev": 15.091}
{"substituent": "fluoro", "molecule": "CN(C)COC(=O)C(O)F", "product": "CN(C)COC(=O)C([O-])F", "deprotonation_enthalpy_ev": 15.117}
{"substituent": "H", "molecule": "CN(C)COC(=O)CO", "product": "CN(C)COC(=O)C[O-]", "deprotonation_enthalpy_ev": 16.094}
{"substituent": "hydroxymethyl", "molecule": "CN(C)COC(=O)C(O)CO", "product": "CN(C)COC(=O)C([O-])CO", "deprotonation_enthalpy_ev": 15.538}
{"substituent": "phenyl", "molecule": "CN(C)COC(=O)C(O)c1ccccc1", "product": "CN(C)COC(=O)C([O-])c1ccccc1", "deprotonation_enthalpy_ev": 15.641}
{"substituent": "isopropyl", "molecule": "CC(C)C(O)C(=O)OCN(C)C", "product": "CC(C)C([O-])C(=O)OCN(C)C", "deprotonation_enthalpy_ev": 15.810}
{"substituent": "dimethylamino", "molecule": "CN(C)COC(=O)C(O)N(C)C", "product": "CN(C)COC(=O)C([O-])N(C)C", "deprotonation_enthalpy_ev": 15.572}
{"substituent": "ethyl", "molecule": "CCC(O)C(=O)OCN(C)C", "product": "CCC([O-])C(=O)OCN(C)C", "deprotonation_enthalpy_ev": 16.028}
{"substituent": "methyl", "molecule": "CC(O)C(=O)OCN(C)C", "product": "CC([O-])C(=O)OCN(C)C", "deprotonation_enthalpy_ev": 15.890}
{"substituent": "vinyl", "molecule": "C=CC(O)C(=O)OCN(C)C", "product": "C=CC([O-])C(=O)OCN(C)C", "deprotonation_enthalpy_ev": 15.947}
{"substituent": "cyclopropyl", "molecule": "CN(C)COC(=O)C(O)C1CC1", "product": "CN(C)COC(=O)C([O-])C1CC1", "deprotonation_enthalpy_ev": 15.927}
{"substituent": "ethynyl", "molecule": "C#CC(O)C(=O)OCN(C)C", "product": "C#CC([O-])C(=O)OCN(C)C", "deprotonation_enthalpy_ev": 15.577}
{"substituent": "aminomethyl", "molecule": "CN(C)COC(=O)C(O)CN", "product": "CN(C)COC(=O)C([O-])CN", "deprotonation_enthalpy_ev": 15.707}
{"substituent": "trifluoromethyl", "molecule": "CN(C)COC(=O)C(O)C(F)(F)F", "product": "CN(C)COC(=O)C([O-])C(F)(F)F", "deprotonation_enthalpy_ev": 15.272}
{"substituent": "amino", "molecule": "CN(C)COC(=O)C(N)O", "product": "CN(C)COC(=O)C(N)[O-]", "deprotonation_enthalpy_ev": 15.621}
{"substituent": "acetyl", "molecule": "CC(=O)C(O)C(=O)OCN(C)C", "product": "CC(=O)C([O-])C(=O)OCN(C)C", "deprotonation_enthalpy_ev": 15.558}
{"substituent": "acetamido", "molecule": "CC(=O)NC(O)C(=O)OCN(C)C", "product": "CC(=O)NC([O-])C(=O)OCN(C)C", "deprotonation_enthalpy_ev": 15.342}